Proton affinities, computed (isolated molecules, 298.15 K, from a machine-learned potential, ±2 kJ/mol)

**C#CC(C)CC#N**

ion formed       atom  proton affinity (kJ/mol)
C#CC(C)CC#[NH+]  N     798

**CSc1nc(CN)co1**

ion formed          atom  proton affinity (kJ/mol)
CSc1[nH+]c(CN)co1   N     940
CSc1nc(C[NH3+])co1  N     930
C[SH+]c1nc(CN)co1   S     791

**CC(=O)OCCCC#N**

ion formed         atom  proton affinity (kJ/mol)
CC(=[OH+])OCCCC#N  O     840
CC(=O)OCCCC#[NH+]  N     800
CC(=O)[OH+]CCCC#N  O     777

**c1n[nH]c2c1CCN2**

ion formed            atom  proton affinity (kJ/mol)
c1[nH+][nH]c2c1CCN2   N     958
c1n[nH]c2c1CC[NH2+]2  N     882

**CC(=O)C1CCC(C)C1**

ion formed            atom  proton affinity (kJ/mol)
CC(=[OH+])C1CCC(C)C1  O     850

**NC1C=C1c1cccs1**

ion formed           atom  proton affinity (kJ/mol)
[NH3+]C1C=C1c1cccs1  N     939

**CCCC(C)NC(C)=O**

ion formed          atom  proton affinity (kJ/mol)
CCCC(C)NC(C)=[OH+]  O     912

**SC1C=C(CCl)C1**

ion formed          atom  proton affinity (kJ/mol)
[SH2+]C1C=C(CCl)C1  S     799

**NC(=O)c1cscc1N**

ion formed           atom  proton affinity (kJ/mol)
NC(=[OH+])c1cscc1N   O     928
NC(=O)c1cscc1[NH3+]  N     927

**COCC(=O)OCCl**

ion formed        atom  proton affinity (kJ/mol)
COCC(=[OH+])OCCl  O     829
C[OH+]CC(=O)OCCl  O     812
COCC(=O)[OH+]CCl  O     756

**COOC**

ion formed  atom  proton affinity (kJ/mol)
CO[OH+]C    O     753